Geometry (calculated, isolated molecules, Å, at the energy minimum):

33
C10H18N2O3
C 0.556 -1.015 -1.374
H 0.061 -0.185 -1.883
C -0.922 0.020 0.653
N 3.184 2.742 0.020
C -0.482 -1.984 -0.821
H -0.985 0.848 -0.061
C 1.099 1.054 1.723
C -1.532 -1.246 0.034
C 2.972 1.245 0.342
C -3.853 -0.178 -0.016
C 0.540 -0.180 1.025
N 2.020 0.798 -0.631
O 2.530 1.068 1.617
H 3.978 0.828 0.262
H -1.840 -1.908 0.848
C 1.397 -0.464 -0.229
H -3.182 -1.847 -1.191
H -1.493 0.326 1.531
H -3.514 0.805 0.308
H 1.200 -1.504 -2.106
H -4.744 -0.035 -0.625
H -0.979 -2.516 -1.634
H -4.142 -0.741 0.872
O 2.721 3.580 0.765
H 2.449 0.747 -1.545
H -2.467 -0.318 -1.660
O 3.800 2.952 -1.016
H 0.892 1.048 2.789
H 2.159 -1.211 0.033
H 0.625 -1.037 1.697
C -2.772 -0.916 -0.794
H 0.692 1.967 1.290
H 0.031 -2.741 -0.223
SMILES: CC[C@H]1CC[C@H]2N[C@@H]([N+](=O)[O-])OC[C@H]2C1